Vibrations, computed (gas phase, harmonic)

**O=C(CO)[C@H](O)C(F)F, C4H6F2O3**

Vibrational wavenumbers, cm⁻¹: 58, 69, 116, 145, 220, 252, 328, 363, 378, 415, 478, 484, 571, 662, 775, 852, 978, 1030, 1075, 1113, 1154, 1172, 1187, 1263, 1289, 1320, 1336, 1400, 1413, 1452, 1464, 1488, 1768, 3028, 3033, 3065, 3131, 3714, 3765
Zero-point energy: 286 kJ/mol
Entropy at 298.15 K (vibrations below 60 cm^-1 counted as 60): 400.7 J/(mol K)
Rotational constants (GHz): 2.155, 1.285, 0.976

**OB(O)[C@H]1C[C@H](SCC(F)(F)F)CN[C@@H]1F, C7H12BF4NO2S**

Vibrational wavenumbers, cm⁻¹: 18, 34, 47, 71, 92, 116, 146, 167, 190, 233, 260, 262, 324, 337, 352, 363, 393, 440, 470, 516, 529, 538, 539, 579, 647, 672, 724, 778, 786, 790, 837, 860, 873, 883, 909, 932, 948, 973, 981, 1015, 1083, 1108, 1115, 1124, 1144, 1163, 1182, 1212, 1228, 1257, 1278, 1283, 1311, 1313, 1345, 1348, 1362, 1376, 1386, 1402, 1437, 1455, 1470, 1497, 1504, 1516, 3031, 3036, 3049, 3080, 3083, 3091, 3093, 3101, 3144, 3541, 3660, 3901
Zero-point energy: 558 kJ/mol
Entropy at 298.15 K (vibrations below 60 cm^-1 counted as 60): 529.9 J/(mol K)
Rotational constants (GHz): 0.740, 0.265, 0.231

**NC(=O)[C@H]1CC[C@@H](c2cccs2)C1, C10H13NOS**

Vibrational wavenumbers, cm⁻¹: 5, 51, 78, 113, 176, 199, 233, 239, 290, 316, 354, 422, 513, 524, 558, 575, 608, 623, 674, 708, 720, 757, 764, 808, 864, 870, 882, 922, 933, 941, 969, 990, 1038, 1061, 1070, 1087, 1101, 1115, 1143, 1176, 1184, 1219, 1272, 1280, 1288, 1313, 1331, 1344, 1352, 1378, 1397, 1421, 1484, 1491, 1497, 1509, 1579, 1628, 1761, 3035, 3042, 3050, 3060, 3078, 3103, 3110, 3136, 3203, 3220, 3253, 3605, 3744
Zero-point energy: 567 kJ/mol
Entropy at 298.15 K (vibrations below 60 cm^-1 counted as 60): 456.0 J/(mol K)
Rotational constants (GHz): 1.420, 0.456, 0.388